Geometry, calculated (gas phase, Å, at the energy minimum)

CC(=O)[C@]12CCN[C@H]1COCS2, C8H13NO2S

25
CC(=O)[C@]12CCN[C@H]1COCS2 C8H13NO2S
N 0.381 0.783 1.988
H 0.518 -1.183 2.743
H -0.776 -2.146 0.981
C 2.179 0.371 -1.137
H 1.653 0.667 -2.049
C -0.021 1.088 0.620
O -1.140 0.792 -1.976
H 0.562 2.351 -1.011
S 1.355 -1.083 -0.428
C -0.244 -0.282 -0.053
H 3.192 0.059 -1.374
C -1.039 -0.240 -1.344
H -1.010 -2.364 -1.688
H -2.569 -1.711 -1.194
H -0.991 1.596 0.624
H 1.125 2.891 0.592
O 2.246 1.437 -0.237
C -0.239 -0.503 2.357
H -0.985 -0.355 3.136
C -0.900 -1.069 1.082
C 0.965 2.028 -0.050
H -1.971 -0.853 1.082
H 1.387 0.666 1.983
C -1.686 -1.520 -1.806
H -1.989 -1.418 -2.843

Rotational constants (GHz): 1.054, 0.893, 0.725

COc1cc2ccc(C(N)=O)cc2o1, C10H9NO3

23
COc1cc2ccc(C(N)=O)cc2o1 C10H9NO3
C -0.363 0.494 0.395
C -0.105 3.876 -2.514
O -1.253 -2.167 3.469
N 0.269 -3.642 2.686
H -0.350 4.929 -2.585
H -1.074 0.081 2.396
H 1.059 -1.707 -1.761
H 1.137 -3.718 2.189
C 0.283 1.173 -1.669
H 0.659 -3.163 0.177
O -0.673 1.826 0.284
C -0.600 -0.290 1.500
H 0.201 -4.129 3.561
C 0.233 0.036 -0.786
H 0.669 1.223 -2.670
C 0.614 -1.303 -0.862
H -0.648 3.313 -3.273
C -0.272 2.188 -0.957
C -0.445 -2.476 2.614
C 0.397 -2.116 0.243
H 0.967 3.731 -2.641
C -0.196 -1.623 1.414
O -0.509 3.466 -1.212

Rotational constants (GHz): 2.364, 0.334, 0.295

O=C(CO)OCB(O)O, C3H7BO5

16
O=C(CO)OCB(O)O C3H7BO5
O 2.940 -1.782 1.233
C 1.845 -1.623 0.376
H 2.930 -1.022 1.827
O 0.052 -0.166 -0.112
C 1.098 -0.353 0.695
H -0.083 1.903 0.030
H 1.151 -2.462 0.472
C -0.727 1.030 0.137
H -1.409 -0.594 -1.754
O -2.096 0.074 -1.818
O 1.422 0.394 1.583
O -2.799 2.085 -0.815
B -1.928 1.049 -0.889
H -3.496 2.024 -1.471
H 2.171 -1.579 -0.666
H -1.072 1.023 1.171

Rotational constants (GHz): 4.851, 0.672, 0.594

FC(F)C=C=CC(F)F, C5H4F4

13
FC(F)C=C=CC(F)F C5H4F4
C -0.552 0.120 -0.189
C 0.333 -1.952 -1.130
H -1.614 -1.678 -0.132
C -0.716 -1.153 -0.431
F -0.198 -2.552 -2.225
F -0.511 2.655 2.022
C 0.307 1.815 1.339
H 1.190 -1.357 -1.440
H 0.573 0.984 1.988
F 0.769 -2.946 -0.314
H -0.662 2.164 -0.612
F 1.434 2.518 1.052
C -0.354 1.383 0.072

Rotational constants (GHz): 4.064, 0.552, 0.536